Enthalpies of isomers of C9H10FNO (computed, gas phase, 298.15 K, ±0.2 kcal/mol):

isomer: ΔH relative to the lowest isomer listed (kcal/mol)
C/N=C(\CF)Oc1ccccc1: 0.8
C/N=C(/CF)Oc1ccccc1: 0.0